# Reaction thermochemistry (computed, isolated molecules, 298.15 K, ±0.04 eV)

reaction: type | ΔH (eV) | Gibbs energy of reaction (eV) | log10 K
CC(=O)OC(NC(=O)c1ccccc1)OC(C)=O + C ⇌ CC(=O)OC(NC=O)OC(C)=O + Cc1ccccc1: exchange of groups with methane | 0.391 | 0.222 | -3.7
CC(=O)OC(NC(=O)c1ccccc1)OC(C)=O + ClCl ⇌ CC(=O)OC(Cl)(NC(=O)c1ccccc1)OC(C)=O + Cl: chlorination of a saturated carbon | -0.917 | -0.850 | 14.4
CC(=O)OC(NC(=O)c1ccccc1)OC(C)=O + O ⇌ CC(=O)OC(N)OC(C)=O + O=C(O)c1ccccc1: hydrolysis of the C(=O)-N bond | -0.005 | -0.100 | 1.7
CC(=O)OC(NC(=O)c1ccccc1)OC(C)=O + O ⇌ CC(=O)O + CC(=O)OC(O)NC(=O)c1ccccc1: hydrolysis of the C(=O)-O bond | -0.132 | -0.204 | 3.5
CC(=O)OC(NC(=O)c1ccccc1)OC(C)=O + ClCl ⇌ CC(=O)OC(NC(=O)c1ccccc1)OC(=O)CCl + Cl: chlorination of a saturated carbon | -0.927 | -0.890 | 15.0
CC(=O)OC(NC(=O)c1ccccc1)OC(C)=O + ClCl ⇌ CC(=O)OC(NC(=O)c1ccc(Cl)cc1)OC(C)=O + Cl: chlorination of the aromatic ring | -1.265 | -1.235 | 20.9
CC(=O)OC(NC(=O)c1ccccc1)OC(C)=O + C ⇌ CC + CC(=O)OC(NC(=O)c1ccccc1)OC=O: exchange of groups with methane | 0.513 | 0.480 | -8.1
CC(=O)OC(NC(=O)c1ccccc1)OC(C)=O + O[N+](=O)[O-] ⇌ CC(=O)OC(NC(=O)c1ccc([N+](=O)[O-])cc1)OC(C)=O + O: nitration of the aromatic ring with nitric acid | -1.255 | -1.188 | 20.1